Enthalpies of isomers (calculated, isolated molecules, 298.15 K, ±0.2 kcal/mol):

**C11H22SSi**

isomer,ΔH relative to the lowest isomer listed (kcal/mol)
C=C[C@@H]1CCCS[C@H]([Si](C)(C)C)C1,1.6
C=C[C@@H]1CCCS[C@@H]([Si](C)(C)C)C1,0.0

**C15H17F**

isomer,ΔH relative to the lowest isomer listed (kcal/mol)
Fc1ccc(/C=C\[C@@H]2C[C@@H]2C2CCC2)cc1,1.0
Fc1ccc(/C=C/[C@@H]2C[C@H]2C2CCC2)cc1,0.3
Fc1ccc(/C=C\[C@@H]2C[C@H]2C2CCC2)cc1,0.2
Fc1ccc(/C=C/[C@@H]2C[C@@H]2C2CCC2)cc1,0.0

**C9H10N3OP**

isomer,ΔH relative to the lowest isomer listed (kcal/mol)
CP(C)c1nccc(C#C/C=N/O)n1,0.2
CP(C)c1nccc(C#C/C=N\O)n1,0.0